Isomers, calculated (gas phase, 298.15 K):

C15H19NO2 (±0.3 kcal/mol)

isomer	relative enthalpy (kcal/mol)
CC(=O)N[C@H]1CCC(=O)[C@H](Cc2ccccc2)C1	0.5
CC(=O)N[C@H]1CCC(=O)[C@@H](Cc2ccccc2)C1	0.0

C7H12O2S (±0.2 kcal/mol)

isomer	relative enthalpy (kcal/mol)
CO[C@H]1CCC(=O)[C@@H](S)C1	1.1
CO[C@H]1CCC(=O)[C@H](S)C1	0.0

C15H17BrN4O2 (±0.3 kcal/mol)

isomer	relative enthalpy (kcal/mol)
COc1cc(CCO)c(N(C)/C=N\c2ccccc2Br)nn1	4.1
COc1cc(CCO)c(N(C)/C=N/c2ccccc2Br)nn1	0.0

C10H8F4O (±0.2 kcal/mol)

isomer	relative enthalpy (kcal/mol)
O/C(=C/F)Cc1ccc(C(F)(F)F)cc1	3.4
O/C(=C\F)Cc1ccc(C(F)(F)F)cc1	0.0

C8H13N (±0.4 kcal/mol)

isomer	relative enthalpy (kcal/mol)
C1CC1[C@H]1N[C@@H]1C1CC1	24.5
CC#C[C@H]1N[C@@H]1C(C)C	17.2
C=C[C@H]1N[C@@H]1C1CCC1	16.5
C=CC[C@H]1N[C@@H]1CC=C	13.0
C=C(C)[C@@H]1N[C@@H]1C(=C)C	5.9
C=CC/C=C/C(=C)CN	0.0

C8H10O3 (±0.2 kcal/mol)

isomer	relative enthalpy (kcal/mol)
CC(=O)O[C@@H]1C=C[C@@H](O)C=C1	0.1
CC(=O)O[C@@H]1C=C[C@H](O)C=C1	0.0